Calculated positions (Å), displacements from the relaxed shape (Å), forces (eV/Å, ±0.009) and work on the way back, half of force times distance (eV), distorted molecules. Atoms in the order of the SMILES, hydrogens last

# O=C[C@@H]1CCC=C[C@H]1C1CC1

atom x y z dx dy dz Fx Fy Fz work
O1 0.298 -0.218 2.665 0.136 0.075 -0.112 -2.726 -20.098 11.315 1.573
C2 0.366 0.695 2.167 -0.053 0.005 0.042 1.790 15.175 -14.060 0.305
C3 0.131 0.908 0.595 0.049 0.034 -0.074 -0.233 -0.818 2.543 0.114
C4 -1.113 1.727 0.595 0.057 -0.034 -0.013 -4.309 3.008 0.219 0.175
C5 -1.566 2.149 -0.857 -0.075 0.012 -0.026 7.061 0.495 2.794 0.298
C6 -1.516 1.050 -1.697 -0.064 0.120 0.025 4.295 -9.752 0.308 0.719
C7 -0.825 -0.311 -1.439 0.050 -0.092 -0.072 -1.727 15.646 9.637 1.110
C8 -0.056 -0.434 -0.026 0.069 0.007 0.054 -1.987 -4.033 -4.106 0.194
C9 1.209 -1.332 -0.447 0.016 -0.212 -0.067 -1.013 18.194 1.192 1.977
C10 1.292 -2.560 -0.698 0.076 0.043 -0.080 -1.898 -10.871 0.309 0.318
C11 1.871 -1.915 0.633 0.036 0.116 0.005 -0.643 -2.793 -0.109 0.174
H12 0.880 1.458 2.522 -0.003 -0.111 -0.087 2.022 4.999 2.359 0.383
H13 0.987 1.491 0.225 0.080 0.061 0.018 -0.207 -0.261 -0.112 0.017
H14 -1.036 2.788 1.214 -0.003 0.131 -0.003 0.140 -2.781 -1.214 0.181
H15 -2.151 1.219 0.999 -0.146 0.018 -0.037 2.959 0.620 -0.403 0.203
H16 -2.469 2.504 -0.899 0.008 -0.097 -0.016 -4.779 2.779 0.135 0.155
H17 -0.736 2.872 -1.188 0.045 -0.017 0.002 -1.483 -0.308 0.159 0.031
H18 -1.929 1.014 -2.611 -0.002 0.007 0.082 -1.680 0.494 -3.159 0.126
H19 -0.822 -1.017 -1.983 0.077 0.044 0.066 -0.240 -9.117 -7.605 0.461
H20 -0.656 -1.226 0.534 0.046 -0.114 -0.031 0.329 1.566 0.137 0.084
H21 1.762 -0.444 -0.883 -0.101 0.090 0.114 0.230 -1.752 -0.611 0.125
H22 1.863 -3.090 -1.372 -0.008 -0.100 0.012 1.638 -0.367 -1.379 -0.004
H23 0.369 -3.152 -0.538 0.087 -0.017 -0.032 0.405 0.248 0.137 -0.013
H24 1.362 -2.174 1.487 0.049 0.002 -0.074 -1.390 -0.410 1.618 0.094
H25 2.862 -2.017 0.747 -0.051 0.012 0.048 3.449 0.135 -0.104 0.090

Sum of the work: 8.888 eV. Energy above the relaxed shape: 8.389 eV

# OB(O)/C=N\CB(O)O

atom x y z dx dy dz Fx Fy Fz work
O1 0.321 1.839 -1.056 0.000 0.000 0.000 0.032 0.005 0.008 0.000
B2 1.417 1.324 -0.463 0.000 0.000 0.000 -0.036 -0.011 -0.017 0.000
O3 2.465 2.178 -0.286 0.000 0.000 0.000 0.007 0.012 0.001 0.000
C4 1.572 -0.199 -0.012 0.000 0.000 0.000 -0.009 -0.021 0.004 0.000
N5 0.774 -0.942 0.660 0.000 0.000 0.000 0.061 0.041 -0.097 0.000
C6 -0.515 -0.387 1.082 0.000 0.000 0.000 1.146 2.271 -5.477 0.000
B7 -1.583 -0.876 0.020 0.000 0.000 0.000 0.050 0.091 -0.094 0.000
O8 -1.745 -0.100 -1.096 0.000 0.000 0.000 0.009 -0.003 0.011 0.000
O9 -2.309 -2.019 0.106 0.000 0.000 0.000 -0.002 -0.009 0.035 0.000
H10 -0.398 1.210 -1.191 0.000 0.000 0.000 -0.013 -0.013 0.000 0.000
H11 3.213 1.770 0.150 0.000 0.000 0.000 0.007 -0.002 0.003 0.000
H12 2.504 -0.700 -0.289 0.000 0.000 0.000 0.022 -0.003 0.003 0.000
H13 -0.709 -0.738 1.953 0.026 0.049 -0.119 -1.254 -2.354 5.755 0.416
H14 -0.516 0.705 1.150 0.000 0.000 0.000 0.010 0.023 -0.104 0.000
H15 -2.352 -0.481 -1.734 0.000 0.000 0.000 -0.020 -0.012 -0.023 0.000
H16 -2.109 -2.535 0.888 0.000 0.000 0.000 -0.010 -0.015 -0.011 0.000

Sum of the work: 0.416 eV. Energy above the relaxed shape: 0.365 eV